Proton affinities, calculated (gas phase, 298.15 K, ±0.5 kcal/mol)

CC(=O)C1CC(C(C)C)CO1:

ion formed	atom	proton affinity (kcal/mol)
CC(=[OH+])C1CC(C(C)C)CO1	O	208.7
CC(=O)C1CC(C(C)C)C[OH+]1	O	208.3

COC(=O)c1ccc2ccccc2n1:

ion formed	atom	proton affinity (kcal/mol)
COC(=O)c1ccc2ccccc2[nH+]1	N	230.3
COC(=[OH+])c1ccc2ccccc2n1	O	214.5

CC(=O)n1nnnc1NN:

ion formed	atom	proton affinity (kcal/mol)
CC(=O)n1nn[nH+]c1NN	N	218.1
CC(=O)n1n[nH+]nc1NN	N	208.0
CC(=O)n1nnnc1N[NH3+]	N	198.6
CC(=O)n1[nH+]nnc1NN	N	194.3
CC(=O)n1nnnc1[NH2+]N	N	188.4
CC(=[OH+])n1nnnc1NN	O	182.9